Bond strengths of COC(=O)c1cnc(O)cn1 (computed, gas phase, 298.15 K, ±2 kJ/mol):

bond	radicals formed	bond dissociation enthalpy (kJ/mol)
C-O	methyl radical ([CH3]) + [O]C(=O)c1cnc(O)cn1	369.2
O-H	COC(=O)c1cnc([O])cn1 + hydrogen atom ([H])	407.0
C-H	[CH2]OC(=O)c1cnc(O)cn1 + hydrogen atom ([H])	415.3
C-O	methoxy radical (C[O]) + O=[C]c1cnc(O)cn1	420.8
C-C	CO[C]=O + Oc1cn[c]cn1	428.9
C-H	COC(=O)c1cnc(O)[c]n1 + hydrogen atom ([H])	452.1
C-H	COC(=O)c1[c]nc(O)cn1 + hydrogen atom ([H])	461.4
C-O	COC(=O)c1cn[c]cn1 + hydroxyl radical ([OH])	482.6